Electron affinities of radicals (calculated, isolated molecules, 298.15 K, machine-learned potential, ±0.5 kcal/mol)

| radical | anion | electron affinity (kcal/mol) |
| --- | --- | --- |
| COC(=O)C[C](C(=O)O)C1CC1 | COC(=O)C[C-](C(=O)O)C1CC1 | 40.5 |
| COC(=O)[CH]C(C(=O)O)C1CC1 | COC(=O)[CH-]C(C(=O)O)C1CC1 | 58.8 |
| NCOC(=O)[CH]P(=O)(O)O | NCOC(=O)[CH-]P(=O)(O)O | 73.4 |
| COC(=O)CC(C([O])=O)C1CC1 | COC(=O)CC(C(=O)[O-])C1CC1 | 82.9 |
| NCOC(=O)CP([O])(=O)O | NCOC(=O)CP(=O)([O-])O | 105.5 |